# Bond lengths and angles of CS(=O)(=O)CNCC#N, calculated (gas phase, atoms numbered as in the SMILES, hydrogens last)

| bond | length (Å) |
| --- | --- |
| C1-S2 | 1.764 |
| S2=O3 | 1.432 |
| S2=O4 | 1.436 |
| S2-C5 | 1.789 |
| C5-N6 | 1.446 |
| N6-C7 | 1.456 |
| C7-C8 | 1.476 |
| C8#N9 | 1.157 |
| C1-H10 | 1.085 |
| C1-H11 | 1.087 |
| C1-H12 | 1.086 |
| C5-H13 | 1.088 |
| C5-H14 | 1.097 |
| N6-H15 | 1.010 |
| C7-H16 | 1.088 |
| C7-H17 | 1.087 |

| angle | value (degrees) |
| --- | --- |
| C1-S2-O3 | 109.0 |
| C1-S2-O4 | 108.0 |
| C1-S2-C5 | 103.7 |
| O3-S2-O4 | 120.2 |
| O3-S2-C5 | 106.9 |
| O4-S2-C5 | 107.7 |
| S2-C5-N6 | 111.1 |
| C5-N6-C7 | 114.6 |
| N6-C7-C8 | 112.9 |
| C7-C8-N9 | 176.5 |